Calculated acidities (isolated molecules, 298.15 K, ±1.9 kJ/mol)

**CC(CF)CCO**

ion formed,atom,deprotonation enthalpy (kJ/mol)
CC(CF)CC[O-],O,1547

**C#CCC=CC(C)C**

ion formed,atom,deprotonation enthalpy (kJ/mol)
[C-]#CCC=CC(C)C,C,1586